## Electron affinities of radicals (calculated, isolated molecules, 298.15 K, ±0.5 kcal/mol)

| radical | anion | electron affinity (kcal/mol) |
| --- | --- | --- |
| N#C[C]1C=COC=C1 | N#C[C-]1C=COC=C1 | 28.0 |
| CSC[C](C)C(N)=O | CSC[C-](C)C(N)=O | 37.1 |
| CC(=O)[C]1CCN(c2ccccc2)C1 | CC(=O)[C-]1CCN(c2ccccc2)C1 | 43.0 |
| C#CC(C)CCOC([CH2])=O | C#CC(C)CCOC([CH2-])=O | 43.3 |
| C#CCNC(=O)OCC([CH2])=O | C#CCNC(=O)OCC([CH2-])=O | 49.1 |
| [CH2]C(=O)C1CCN(c2ccccc2)C1 | [CH2-]C(=O)C1CCN(c2ccccc2)C1 | 52.3 |
| C#CCNC(=O)O[CH]C(C)=O | C#CCNC(=O)O[CH-]C(C)=O | 53.6 |
| CSCC(C)C([NH])=O | CSCC(C)C([NH-])=O | 70.6 |
| [C]#CC(C)CCOC(C)=O | [C-]#CC(C)CCOC(C)=O | 71.4 |
| C#CC[N]C(=O)OCC(C)=O | C#CC[N-]C(=O)OCC(C)=O | 75.5 |
| [C]#CCNC(=O)OCC(C)=O | [C-]#CCNC(=O)OCC(C)=O | 81.3 |